Enthalpies of homolysis (calculated, isolated molecules, 298.15 K, machine-learned potential, ±1.9 kJ/mol)

COC(=O)C=C(C)c1ccc(OC)cc1:

bond	radicals formed	enthalpy of homolysis (kJ/mol)
C-C	C[C]=CC(=O)OC + COc1cc[c]cc1	474
C-H	COC(=O)C=C(C)c1c[c]c(OC)cc1 + [H] (hydrogen atom)	471
C-H	COC(=O)C=C(C)c1[c]cc(OC)cc1 + [H] (hydrogen atom)	467
C-H	COC(=O)[C]=C(C)c1ccc(OC)cc1 + [H] (hydrogen atom)	462
C-C	CO[C]=O + [CH]=C(C)c1ccc(OC)cc1	443
C-O	COC(=O)C=C(C)c1cc[c]cc1 + C[O] (methoxy radical)	428
C-H	[CH2]OC(=O)C=C(C)c1ccc(OC)cc1 + [H] (hydrogen atom)	412
C-O	C[O] (methoxy radical) + COc1ccc(C(C)=C[C]=O)cc1	409
C-H	[CH2]Oc1ccc(C(C)=CC(=O)OC)cc1 + [H] (hydrogen atom)	409
C-C	COC(=O)C=[C]c1ccc(OC)cc1 + [CH3] (methyl radical)	394
C-H	[CH2]C(=CC(=O)OC)c1ccc(OC)cc1 + [H] (hydrogen atom)	364
C-O	[CH3] (methyl radical) + COc1ccc(C(C)=CC([O])=O)cc1	362
C-O	COC(=O)C=C(C)c1ccc([O])cc1 + [CH3] (methyl radical)	266

COC(C)=CSC:

bond	radicals formed	enthalpy of homolysis (kJ/mol)
C-C	CO[C]=CSC + [CH3] (methyl radical)	428
C-H	COC(C)=[C]SC + [H] (hydrogen atom)	424
C-O	C[O] (methoxy radical) + C[C]=CSC	414
C-H	[CH2]OC(C)=CSC + [H] (hydrogen atom)	410
C-H	[CH2]SC=C(C)OC + [H] (hydrogen atom)	392
C-H	[CH2]C(=CSC)OC + [H] (hydrogen atom)	360
C-S	[CH]=C(C)OC + C[S]	357
C-S	COC(C)=C[S] + [CH3] (methyl radical)	256
C-O	[CH3] (methyl radical) + CSC=C(C)[O]	220

COC=C(C)B(O)O:

bond	radicals formed	enthalpy of homolysis (kJ/mol)
B-O	COC=C(C)[B]O + [OH] (hydroxyl radical)	628
C-B	C[C]=COC + O[B]O	490
O-H	COC=C(C)B([O])O + [H] (hydrogen atom)	488
C-H	CO[C]=C(C)B(O)O + [H] (hydrogen atom)	450
C-O	C[O] (methoxy radical) + [CH]=C(C)B(O)O	424
C-C	COC=[C]B(O)O + [CH3] (methyl radical)	409
C-H	[CH2]OC=C(C)B(O)O + [H] (hydrogen atom)	407
C-H	[CH2]C(=COC)B(O)O + [H] (hydrogen atom)	367
C-O	[CH3] (methyl radical) + CC(=C[O])B(O)O	238